Interaction energies (computed, gas phase, molecules kept rigid in the shapes that they have in contact, zero with the same shapes far apart, ±0.4 kJ/mol)

NC(=O)CF and OC=O, O···H

| distance (Å) | energy (kJ/mol) |
| --- | --- |
| 1.34 | -8 |
| 1.54 | -36 |
| 1.74 | -41 |
| 1.94 | -38 |
| 2.14 | -32 |
| 2.44 | -23 |
| 2.74 | -16 |
| 3.24 | -8 |
| 3.74 | -4 |
| 4.74 | -1 |
| 5.74 | 0 |
| 7.74 | 0 |

C[C@@H](F)CCl and c1ccncc1 (pyridine), Cl···C

| distance (Å) | energy (kJ/mol) |
| --- | --- |
| 3.41 | -13 |
| 3.61 | -21 |
| 3.81 | -23 |
| 4.01 | -22 |
| 4.21 | -20 |
| 4.51 | -16 |
| 4.81 | -13 |
| 5.31 | -9 |
| 5.81 | -6 |
| 6.81 | -3 |
| 7.81 | -2 |
| 9.81 | -1 |

C=C=CC1CC1 and c1cnc[nH]1, C···N

| distance (Å) | energy (kJ/mol) |
| --- | --- |
| 2.96 | -11 |
| 3.16 | -20 |
| 3.36 | -22 |
| 3.56 | -21 |
| 3.76 | -18 |
| 4.06 | -14 |
| 4.36 | -11 |
| 4.86 | -7 |
| 5.36 | -4 |
| 6.36 | -2 |
| 7.36 | -1 |
| 9.36 | 0 |

FC(F)[C@@H]1CO1 and Nc1ccccc1 (aniline), C···C

| distance (Å) | energy (kJ/mol) |
| --- | --- |
| 2.96 | -11 |
| 3.16 | -23 |
| 3.36 | -26 |
| 3.56 | -24 |
| 3.76 | -21 |
| 4.06 | -16 |
| 4.36 | -12 |
| 4.86 | -8 |
| 5.36 | -5 |
| 6.36 | -2 |
| 7.36 | -1 |
| 9.36 | 0 |